Distorted molecules: computed positions (Å), relaxed positions (Å), forces (eV/Å, ±0.009) and work on the way back, half of force times distance (eV); atoms in the order of the SMILES, hydrogens last

OB(O)/C=C/C=C/C=C\[SiH3]:

O1: at (1.330, 4.304, -2.364); relaxed (1.330, 4.304, -2.364); force (0.041, -0.018, -0.053); work (0.000)
B2: at (1.344, 2.964, -2.092); relaxed (1.344, 2.964, -2.092); force (-0.092, -0.161, 0.152); work (0.000)
O3: at (2.050, 2.044, -2.822); relaxed (2.050, 2.044, -2.822); force (-4.800, -3.159, 6.999); work (0.000)
C4: at (0.507, 2.464, -0.888); relaxed (0.507, 2.464, -0.888); force (-0.002, 0.046, -0.002); work (0.000)
C5: at (0.412, 1.160, -0.560); relaxed (0.412, 1.160, -0.560); force (0.021, -0.036, -0.034); work (0.000)
C6: at (-0.371, 0.654, 0.544); relaxed (-0.371, 0.654, 0.544); force (-0.013, 0.028, 0.010); work (0.000)
C7: at (-0.492, -0.658, 0.832); relaxed (-0.492, -0.658, 0.832); force (-0.008, -0.024, 0.020); work (0.000)
C8: at (-1.290, -1.156, 1.931); relaxed (-1.290, -1.156, 1.931); force (-0.006, -0.023, -0.010); work (0.000)
C9: at (-1.486, -2.460, 2.218); relaxed (-1.486, -2.460, 2.218); force (0.020, 0.024, -0.020); work (0.000)
Si10: at (-0.783, -3.901, 1.275); relaxed (-0.783, -3.901, 1.275); force (-0.018, 0.001, 0.014); work (0.000)
H11: at (1.851, 4.574, -3.122); relaxed (1.851, 4.574, -3.122); force (0.002, 0.012, 0.009); work (0.000)
H12: at (2.489, 2.359, -3.468); relaxed (2.549, 2.402, -3.557); force (4.849, 3.296, -7.100); work (0.532)
H13: at (-0.039, 3.183, -0.285); relaxed (-0.039, 3.183, -0.285); force (0.002, -0.001, 0.005); work (0.000)
H14: at (0.946, 0.426, -1.156); relaxed (0.946, 0.426, -1.156); force (-0.012, 0.017, 0.012); work (0.000)
H15: at (-0.892, 1.381, 1.160); relaxed (-0.892, 1.381, 1.160); force (0.005, -0.004, -0.002); work (0.000)
H16: at (0.027, -1.379, 0.208); relaxed (0.027, -1.379, 0.208); force (0.004, 0.004, -0.004); work (0.000)
H17: at (-1.761, -0.397, 2.549); relaxed (-1.761, -0.397, 2.549); force (-0.001, -0.004, -0.001); work (0.000)
H18: at (-2.121, -2.681, 3.069); relaxed (-2.121, -2.681, 3.069); force (-0.006, 0.000, 0.010); work (0.000)
H19: at (-1.517, -4.125, 0.012); relaxed (-1.517, -4.125, 0.012); force (0.003, 0.000, 0.004); work (0.000)
H20: at (0.639, -3.686, 0.942); relaxed (0.639, -3.686, 0.942); force (0.011, 0.003, -0.004); work (0.000)
H21: at (-0.901, -5.114, 2.107); relaxed (-0.901, -5.114, 2.107); force (0.002, 0.000, -0.003); work (0.000)

Sum of the work: 0.532 eV. Energy above the relaxed shape: 0.461 eV

C[S@@](=O)/C=C\CS:

C1: at (0.349, -0.493, -2.470); relaxed (0.432, -0.456, -2.521); force (2.037, 1.131, -3.373); work (0.191)
S2: at (1.086, -0.352, -0.989); relaxed (1.005, -0.282, -0.829); force (-1.786, 3.027, 5.869); work (0.648)
O3: at (1.264, 1.165, -0.667); relaxed (1.163, 1.175, -0.578); force (0.233, -2.627, -0.999); work (-0.069)
C4: at (-0.635, -0.695, -0.042); relaxed (-0.524, -0.804, -0.075); force (1.685, -2.180, -2.678); work (0.257)
C5: at (-0.877, -0.592, 1.248); relaxed (-0.803, -0.517, 1.199); force (2.164, 1.326, -1.519); work (0.167)
C6: at (0.112, 0.135, 2.058); relaxed (0.084, 0.226, 2.139); force (-4.689, 1.252, 3.934); work (0.282)
S7: at (-0.478, 1.929, 2.283); relaxed (-0.437, 1.962, 2.297); force (0.032, -1.196, 1.040); work (-0.012)
H8: at (0.276, -1.506, -2.750); relaxed (0.206, -1.502, -2.718); force (-0.457, -1.302, -0.222); work (0.010)
H9: at (-0.509, 0.108, -2.660); relaxed (-0.444, 0.174, -2.662); force (-0.540, 0.390, 0.018); work (-0.005)
H10: at (1.266, -0.123, -3.042); relaxed (1.245, -0.123, -3.158); force (-1.479, -0.167, -0.268); work (0.031)
H11: at (-1.270, -1.289, -0.722); relaxed (-1.223, -1.340, -0.705); force (0.079, 0.605, 0.328); work (-0.011)
H12: at (-1.860, -0.810, 1.501); relaxed (-1.775, -0.804, 1.582); force (-1.424, -0.293, 1.247); work (-0.011)
H13: at (-0.054, -0.130, 3.133); relaxed (0.004, -0.195, 3.140); force (0.746, -0.270, -0.804); work (0.028)
H14: at (1.085, 0.126, 1.793); relaxed (1.126, 0.204, 1.834); force (2.929, -0.173, -1.060); work (0.032)
H15: at (-0.064, 2.333, 1.135); relaxed (-0.057, 2.283, 1.052); force (0.470, 0.477, -1.511); work (0.052)

Sum of the work: 1.590 eV. Energy above the relaxed shape: 1.653 eV